## Conformers (calculated, gas phase, atoms numbered as in the SMILES, hydrogens last, from a machine-learned potential, ±0.1 kcal/mol)

### C[C@H]([C@H]1C[C@H]2C[C@@H]2SCO1)N1CCC[C@@H]2CCCS[C@H]21

conformer	shape	ΔE (kcal/mol)
1	C1-C2-C3-C4 -177°; C1-C2-N11-C12 58°; C2 on N11 equatorial; C16 on C15 equatorial; S19 on C20 equatorial; C14 on C15 equatorial; N11 on C20 equatorial	0.00
2	C1-C2-C3-C4 51°; C1-C2-N11-C12 -135°; C2 on N11 equatorial; C16 on C15 equatorial; S19 on C20 equatorial; C14 on C15 equatorial; N11 on C20 equatorial	2.17
3	C1-C2-C3-C4 -177°; C1-C2-N11-C12 57°	4.14
4	C1-C2-C3-C4 -47°; C1-C2-N11-C12 -148°; C2 on N11 equatorial; C16 on C15 equatorial; S19 on C20 equatorial; C14 on C15 equatorial; N11 on C20 equatorial	6.43
5	C1-C2-C3-C4 -69°; C1-C2-N11-C12 28°	6.71

### CC(=O)Cc1ccc(P(C)C)cc1

conformer	shape	ΔE (kcal/mol)
1	C1-C2-C4-C5 -63°; C2-C4-C5-C6 111°; C7-C8-P9-C10 -130°	0.00
2	C1-C2-C4-C5 -74°; C2-C4-C5-C6 -72°; C7-C8-P9-C10 -5°	0.14
3	C1-C2-C4-C5 -72°; C2-C4-C5-C6 107°; C7-C8-P9-C10 -16°	0.19
4	C1-C2-C4-C5 -180°; C2-C4-C5-C6 100°; C7-C8-P9-C10 -129°	1.05
5	C1-C2-C4-C5 -180°; C2-C4-C5-C6 -89°; C7-C8-P9-C10 42°	1.56

### CC[C@H](c1ccccc1)c1ccco1

conformer	shape	ΔE (kcal/mol)
1	C1-C2-C3-C4 -62°; C2-C3-C4-C5 127°; C2-C3-C10-C11 127°	0.00
2	C1-C2-C3-C4 -175°; C2-C3-C4-C5 111°; C2-C3-C10-C11 -130°	0.27
3	C1-C2-C3-C4 -61°; C2-C3-C4-C5 -67°; C2-C3-C10-C11 -130°	0.49
4	C1-C2-C3-C4 67°; C2-C3-C4-C5 -79°; C2-C3-C10-C11 140°	1.16
5	C1-C2-C3-C4 53°; C2-C3-C4-C5 -96°; C2-C3-C10-C11 1°	1.24

### NC/C=C/C[N+](=O)[O-]

conformer	shape	ΔE (kcal/mol)
1	H9-N1-C2-C3 -68°; N1-C2-C3-C4 -5°; C3-C4-C5-N6 -113°; C4-C5-N6-O7 -72°	0.00
2	H9-N1-C2-C3 -60°; N1-C2-C3-C4 1°; C3-C4-C5-N6 116°; C4-C5-N6-O7 67°	0.10
3	H9-N1-C2-C3 -174°; N1-C2-C3-C4 -125°; C3-C4-C5-N6 -119°; C4-C5-N6-O7 -64°	0.12
4	H9-N1-C2-C3 69°; N1-C2-C3-C4 -123°; C3-C4-C5-N6 118°; C4-C5-N6-O7 -107°	0.21
5	H9-N1-C2-C3 -171°; N1-C2-C3-C4 7°; C3-C4-C5-N6 4°; C4-C5-N6-O7 89°	1.02

### NC/C=C\C[N+](=O)[O-]

conformer	shape	ΔE (kcal/mol)
1	H9-N1-C2-C3 66°; N1-C2-C3-C4 5°; C3-C4-C5-N6 -99°; C4-C5-N6-O7 -97°; hydrogen bond N1-H···O8 2.29 Å	0.00
2	H9-N1-C2-C3 -172°; N1-C2-C3-C4 -109°; C3-C4-C5-N6 91°; C4-C5-N6-O7 101°	0.11
3	H9-N1-C2-C3 58°; N1-C2-C3-C4 101°; C3-C4-C5-N6 -94°; C4-C5-N6-O7 79°	0.14
4	H9-N1-C2-C3 172°; N1-C2-C3-C4 134°; C3-C4-C5-N6 90°; C4-C5-N6-O7 -86°	0.69

### CN(C)/C=C\c1ccc(C#N)cc1

conformer	shape	ΔE (kcal/mol)
1	C1-N2-C4-C5 -53°; C4-C5-C6-C7 159°	0.00
2	C1-N2-C4-C5 -15°; C4-C5-C6-C7 -40°	0.58